## Calculated electron affinities of radicals (isolated molecules, 298.15 K, ±2 kJ/mol)

radical: anion, electron affinity (kJ/mol)
N[N]C1CNC(NO)N1: N[N-]C1CNC(NO)N1, 66.8
[NH]NC1CNC(NO)N1: [NH-]NC1CNC(NO)N1, 86.0
NNC1CNC([N]O)N1: NNC1CNC([N-]O)N1, 93.4
NNC1CNC(N[O])N1: NNC1CNC(N[O-])N1, 114.8
NNC1C[N]C(NO)N1: NNC1C[N-]C(NO)N1, 154.0
CN(C)c1nc([O])co1: CN(C)c1nc([O-])co1, 161.1
NNC1CNC(NO)[N]1: NNC1CNC(NO)[N-]1, 215.7